# Conformers (calculated, isolated molecules, atoms numbered as in the SMILES, hydrogens last, machine-learned potential, ±0.1 kcal/mol)

## C#CN([C@@]12C[C@@H](C(=O)O)CC[C@]1(Cl)C2)S(=O)(=O)c1csnn1

conformer,shape,ΔE (kcal/mol)
1,C2-N3-C4-C5 -75°; C5-C6-C7-O8 110°; C6-C7-O9-H27 178°; C2-N3-S15-O16 160°; N3-S15-C18-C19 102°,0.00
2,C2-N3-C4-C5 97°; C5-C6-C7-O8 115°; C6-C7-O9-H27 178°; C2-N3-S15-O16 51°; N3-S15-C18-C19 114°,0.52
3,C2-N3-C4-C5 97°; C5-C6-C7-O8 110°; C6-C7-O9-H27 177°; C2-N3-S15-O16 52°; N3-S15-C18-C19 114°,2.09
4,C2-N3-C4-C5 -67°; C5-C6-C7-O8 -103°; C6-C7-O9-H27 -178°; C2-N3-S15-O16 -31°; N3-S15-C18-C19 121°,2.93
5,C2-N3-C4-C5 97°; C5-C6-C7-O8 19°; C6-C7-O9-H27 -177°; C2-N3-S15-O16 53°; N3-S15-C18-C19 119°,3.24

## C#CN([C@@]12C[C@H](C(=O)O)CC[C@@]1(Cl)C2)S(=O)(=O)c1csnn1

conformer,shape,ΔE (kcal/mol)
1,C2-N3-C4-C5 -62°; C5-C6-C7-O8 -122°; C6-C7-O9-H27 -179°; C2-N3-S15-O16 -57°; N3-S15-C18-C19 -117°,0.00
2,C2-N3-C4-C5 -64°; C5-C6-C7-O8 -9°; C6-C7-O9-H27 179°; C2-N3-S15-O16 40°; N3-S15-C18-C19 119°,0.09
3,C2-N3-C4-C5 -66°; C5-C6-C7-O8 139°; C6-C7-O9-H27 -178°; C2-N3-S15-O16 171°; N3-S15-C18-C19 -119°,1.16
4,C2-N3-C4-C5 -152°; C5-C6-C7-O8 -16°; C6-C7-O9-H27 179°; C2-N3-S15-O16 44°; N3-S15-C18-C19 99°; N3 on C4 axial; C14 on C4 equatorial; C7 on C6 equatorial; Cl13 on C12 axial; C14 on C12 equatorial,1.62
5,C2-N3-C4-C5 -150°; C5-C6-C7-O8 -121°; C6-C7-O9-H27 -180°; C2-N3-S15-O16 6°; N3-S15-C18-C19 132°; N3 on C4 axial; C14 on C4 equatorial; C7 on C6 equatorial; Cl13 on C12 axial; C14 on C12 equatorial,1.83

## CC(=O)C/C=C/C(=O)OC[N+](=O)[O-]

conformer,shape,ΔE (kcal/mol)
1,C1-C2-C4-C5 -176°; C2-C4-C5-C6 -124°; C5-C6-C7-O8 4°; C6-C7-O9-C10 -176°; C7-O9-C10-N11 80°,0.00
2,C1-C2-C4-C5 180°; C2-C4-C5-C6 129°; C5-C6-C7-O8 -177°; C6-C7-O9-C10 -175°; C7-O9-C10-N11 80°,0.05
3,C1-C2-C4-C5 169°; C2-C4-C5-C6 -128°; C5-C6-C7-O8 3°; C6-C7-O9-C10 177°; C7-O9-C10-N11 -79°,0.27
4,C1-C2-C4-C5 -50°; C2-C4-C5-C6 -117°; C5-C6-C7-O8 -3°; C6-C7-O9-C10 -176°; C7-O9-C10-N11 80°,0.38
5,C1-C2-C4-C5 163°; C2-C4-C5-C6 -135°; C5-C6-C7-O8 -179°; C6-C7-O9-C10 -176°; C7-O9-C10-N11 79°,0.38

## CC(=O)C/C=C\C(=O)OC[N+](=O)[O-]

conformer,shape,ΔE (kcal/mol)
1,C1-C2-C4-C5 173°; C2-C4-C5-C6 -178°; C5-C6-C7-O8 -4°; C6-C7-O9-C10 -177°; C7-O9-C10-N11 78°,0.00
2,C1-C2-C4-C5 -161°; C2-C4-C5-C6 69°; C5-C6-C7-O8 -1°; C6-C7-O9-C10 -177°; C7-O9-C10-N11 78°,0.23
3,C1-C2-C4-C5 -88°; C2-C4-C5-C6 100°; C5-C6-C7-O8 4°; C6-C7-O9-C10 174°; C7-O9-C10-N11 -77°,0.58

## NC(=O)[C@@H]1CCCSCSC1

conformer,shape,ΔE (kcal/mol)
1,H12-N1-C2-O3 -172°; N1-C2-C4-C5 59°,0.00
2,H12-N1-C2-O3 -177°; N1-C2-C4-C5 -113°,0.22
3,H12-N1-C2-O3 176°; N1-C2-C4-C5 -164°,0.25
4,H12-N1-C2-O3 174°; N1-C2-C4-C5 -89°,0.95
5,H12-N1-C2-O3 7°; N1-C2-C4-C5 43°,1.11

## CC[C@@H](Cl)c1ncnc2c1S[C@@H](OC(=O)c1ncno1)C2

conformer,shape,ΔE (kcal/mol)
1,C1-C2-C3-Cl4 177°; C2-C3-C5-N6 109°; S11-C12-O13-C14 -74°; C12-O13-C14-O15 -3°; O13-C14-C16-N17 -3°,0.00
2,C1-C2-C3-Cl4 177°; C2-C3-C5-N6 109°; S11-C12-O13-C14 -75°; C12-O13-C14-O15 -4°; O13-C14-C16-N17 173°,0.38
3,C1-C2-C3-Cl4 174°; C2-C3-C5-N6 -32°; S11-C12-O13-C14 -73°; C12-O13-C14-O15 -2°; O13-C14-C16-N17 0°,0.94
4,C1-C2-C3-Cl4 178°; C2-C3-C5-N6 109°; S11-C12-O13-C14 -160°; C12-O13-C14-O15 0°; O13-C14-C16-N17 0°,1.42
5,C1-C2-C3-Cl4 62°; C2-C3-C5-N6 104°; S11-C12-O13-C14 -161°; C12-O13-C14-O15 0°; O13-C14-C16-N17 -1°,1.45